Calculated vibrations (gas phase, harmonic)

**O=C(Nc1cc2cnoc2cn1)c1cnn[nH]1, C9H6N6O2**

Frequencies (harmonic, cm-1): 34, 38, 76, 80, 149, 173, 220, 234, 275, 327, 379, 432, 445, 498, 542, 577, 607, 635, 638, 668, 678, 737, 775, 777, 804, 824, 855, 880, 891, 900, 911, 933, 946, 975, 993, 1061, 1093, 1138, 1157, 1190, 1231, 1238, 1247, 1284, 1287, 1343, 1355, 1380, 1458, 1465, 1476, 1537, 1562, 1605, 1647, 1662, 1734, 3203, 3256, 3258, 3268, 3617, 3642
Zero-point energy: 420 kJ/mol
Entropy at 298.15 K (vibrations below 60 cm^-1 counted as 60): 472.0 J/(mol K)
Rotational constants (GHz): 1.954, 0.194, 0.177

**O=C(Nc1cc2n[nH]nc2nn1)N[C@@]12CCO[C@H]1CCCN2, C12H16N8O2**

Frequencies (harmonic, cm-1): 21, 34, 65, 79, 83, 113, 146, 165, 176, 197, 223, 255, 315, 324, 340, 376, 386, 395, 456, 464, 471, 490, 512, 559, 563, 617, 644, 653, 660, 692, 707, 731, 736, 773, 778, 804, 812, 817, 828, 858, 869, 885, 904, 909, 922, 946, 965, 978, 992, 1001, 1012, 1048, 1064, 1084, 1117, 1130, 1152, 1162, 1195, 1206, 1209, 1214, 1240, 1242, 1245, 1254, 1271, 1288, 1310, 1319, 1329, 1346, 1353, 1371, 1384, 1393, 1394, 1403, 1426, 1446, 1484, 1487, 1492, 1497, 1500, 1507, 1524, 1532, 1583, 1598, 1640, 1758, 2943, 3027, 3056, 3061, 3064, 3065, 3090, 3112, 3114, 3116, 3134, 3256, 3398, 3521, 3588, 3644
Zero-point energy: 808 kJ/mol
Entropy at 298.15 K (vibrations below 60 cm^-1 counted as 60): 557.0 J/(mol K)
Rotational constants (GHz): 0.778, 0.133, 0.126

**O=C(Nc1cc2ncccc2nn1)N[C@@H]1OCS[C@@H]2OCOC[C@@H]12, C14H15N5O4S**

Frequencies (harmonic, cm-1): 13, 21, 36, 51, 70, 79, 104, 124, 142, 165, 186, 196, 256, 284, 285, 318, 339, 353, 355, 384, 393, 437, 450, 468, 476, 530, 543, 547, 557, 572, 577, 601, 647, 669, 693, 724, 731, 737, 779, 782, 788, 826, 833, 842, 896, 925, 935, 940, 965, 985, 986, 993, 1006, 1013, 1032, 1043, 1077, 1087, 1107, 1111, 1113, 1152, 1171, 1180, 1194, 1211, 1223, 1232, 1264, 1276, 1284, 1288, 1297, 1313, 1315, 1336, 1343, 1362, 1385, 1395, 1404, 1406, 1417, 1421, 1437, 1449, 1482, 1496, 1512, 1542, 1545, 1588, 1603, 1635, 1655, 1778, 2990, 2997, 3015, 3033, 3036, 3058, 3102, 3146, 3150, 3168, 3201, 3205, 3220, 3462, 3627
Zero-point energy: 791 kJ/mol
Entropy at 298.15 K (vibrations below 60 cm^-1 counted as 60): 606.1 J/(mol K)
Rotational constants (GHz): 0.466, 0.095, 0.090

**O=C(Nc1cc2ncccc2nn1)N[C@@H]1OCS[C@H]2OCOC[C@@H]12, C14H15N5O4S**

Frequencies (harmonic, cm-1): 15, 17, 35, 55, 68, 86, 122, 134, 156, 168, 185, 206, 262, 294, 304, 314, 331, 362, 376, 416, 428, 437, 446, 457, 468, 480, 524, 538, 555, 570, 596, 606, 621, 653, 716, 729, 740, 772, 785, 787, 790, 816, 837, 838, 902, 922, 933, 949, 957, 976, 983, 992, 1005, 1012, 1020, 1038, 1052, 1065, 1095, 1108, 1111, 1133, 1154, 1169, 1179, 1208, 1213, 1218, 1259, 1267, 1275, 1289, 1295, 1299, 1313, 1338, 1343, 1353, 1355, 1391, 1395, 1400, 1408, 1422, 1437, 1482, 1486, 1502, 1512, 1520, 1541, 1566, 1600, 1633, 1650, 1786, 2959, 2991, 2999, 3048, 3049, 3094, 3133, 3146, 3160, 3166, 3202, 3217, 3256, 3585, 3614
Zero-point energy: 791 kJ/mol
Entropy at 298.15 K (vibrations below 60 cm^-1 counted as 60): 601.4 J/(mol K)
Rotational constants (GHz): 0.645, 0.079, 0.078

**O=C(Nc1cc2ncncc2cn1)S[C@@H]1C[C@@]1(/C=N\O)C(O)(F)F, C13H11F2N5O3S**

Frequencies (harmonic, cm-1): 16, 20, 31, 41, 54, 90, 92, 115, 134, 157, 178, 184, 198, 212, 250, 273, 288, 296, 314, 347, 379, 401, 425, 432, 438, 474, 478, 494, 510, 529, 554, 561, 575, 583, 593, 617, 651, 679, 724, 731, 736, 773, 810, 815, 826, 866, 892, 908, 911, 922, 935, 955, 960, 973, 976, 1007, 1018, 1027, 1090, 1092, 1100, 1124, 1144, 1155, 1194, 1202, 1226, 1273, 1278, 1298, 1327, 1334, 1341, 1359, 1382, 1392, 1399, 1440, 1470, 1478, 1490, 1494, 1549, 1616, 1624, 1666, 1700, 1762, 3147, 3152, 3160, 3187, 3193, 3203, 3250, 3256, 3601, 3686, 3832
Zero-point energy: 647 kJ/mol
Entropy at 298.15 K (vibrations below 60 cm^-1 counted as 60): 628.7 J/(mol K)
Rotational constants (GHz): 0.551, 0.095, 0.089